Acidities of FC=CS, calculated (isolated molecules, 298.15 K, ±1.6 kJ/mol)

ion formed	atom	deprotonation enthalpy (kJ/mol)
FC=C[S-]	S	1433